**Conformers, computed (isolated molecules, atoms numbered as in the SMILES, hydrogens last, from a machine-learned potential, ±0.1 kcal/mol)**

CN(c1cc[nH]c1)[C@H]1CC[C@@H]2N[C@H](C(=O)O)N[C@H]2C1:

conformer	shape	energy above the lowest (kcal/mol)
1	C1-N2-C3-C4 -149°; C1-N2-C8-C9 162°; N12-C13-C14-O15 -167°; C13-C14-O16-H35 -6°; N2 on C8 equatorial; N12 on C11 equatorial; N17 on C18 equatorial; hydrogen bond O16-H···N12 1.89 Å	0.00
2	C1-N2-C3-C4 179°; C1-N2-C8-C9 -61°; N12-C13-C14-O15 -24°; C13-C14-O16-H35 176°; N2 on C8 equatorial; N12 on C11 equatorial; N17 on C18 equatorial; hydrogen bond N12-H···O15 2.22 Å	0.40
3	C1-N2-C3-C4 -73°; C1-N2-C8-C9 46°; N12-C13-C14-O15 -168°; C13-C14-O16-H35 -5°; N2 on C8 equatorial; N12 on C11 equatorial; N17 on C18 equatorial; hydrogen bond O16-H···N12 1.89 Å	1.02
4	C1-N2-C3-C4 -125°; C1-N2-C8-C9 59°; N12-C13-C14-O15 -167°; C13-C14-O16-H35 -6°; N2 on C8 equatorial; N12 on C11 equatorial; N17 on C18 equatorial; hydrogen bond O16-H···N12 1.89 Å	1.04
5	C1-N2-C3-C4 42°; C1-N2-C8-C9 160°; N12-C13-C14-O15 66°; C13-C14-O16-H35 -2°; N2 on C8 equatorial; N12 on C11 equatorial; N17 on C18 equatorial; hydrogen bond O16-H···N17 1.92 Å	1.75

CN(c1cc[nH]c1)[C@H]1CC[C@@H]2N[C@H](C(=O)O)N[C@@H]2C1:

conformer	shape	energy above the lowest (kcal/mol)
1	C1-N2-C3-C4 18°; C1-N2-C8-C9 -63°; N12-C13-C14-O15 -114°; C13-C14-O16-H35 -179°; N2 on C8 equatorial; N12 on C11 equatorial; N17 on C18 axial; hydrogen bond N17-H···O15 2.19 Å	0.00
2	C1-N2-C3-C4 -71°; C1-N2-C8-C9 -178°; N12-C13-C14-O15 -83°; C13-C14-O16-H35 -177°; N2 on C8 axial; N12 on C11 axial; N17 on C18 equatorial	0.47
3	C1-N2-C3-C4 32°; C1-N2-C8-C9 -61°; N12-C13-C14-O15 -42°; C13-C14-O16-H35 178°; N2 on C8 equatorial; N12 on C11 equatorial; N17 on C18 axial	0.85
4	C1-N2-C3-C4 -79°; C1-N2-C8-C9 52°; N12-C13-C14-O15 157°; C13-C14-O16-H35 4°; hydrogen bond O16-H···N12 2.01 Å	3.24

CN(c1cc[nH]c1)[C@H]1CSC[C@H](C(F)F)C1:

conformer	shape	energy above the lowest (kcal/mol)
1	C1-N2-C3-C4 -48°; C1-N2-C8-C9 70°; C11-C12-C13-F14 178°; N2 on C8 equatorial; C13 on C12 axial	0.00
2	C1-N2-C3-C4 -67°; C1-N2-C8-C9 -179°; C11-C12-C13-F14 62°; N2 on C8 equatorial; C13 on C12 axial	0.26
3	C1-N2-C3-C4 152°; C1-N2-C8-C9 18°; C11-C12-C13-F14 58°; N2 on C8 axial; C13 on C12 equatorial	2.36
4	C1-N2-C3-C4 -177°; C1-N2-C8-C9 -86°; C11-C12-C13-F14 176°; N2 on C8 axial; C13 on C12 equatorial	2.77
5	C1-N2-C3-C4 179°; C1-N2-C8-C9 -69°; C11-C12-C13-F14 177°; N2 on C8 axial; C13 on C12 equatorial	2.85

CN(c1cc[nH]c1)[C@H]1CSC[C@@H](C(F)F)C1:

conformer	shape	energy above the lowest (kcal/mol)
1	C1-N2-C3-C4 179°; C1-N2-C8-C9 -68°; C11-C12-C13-F14 60°; N2 on C8 equatorial; C13 on C12 equatorial	0.00
2	C1-N2-C3-C4 178°; C1-N2-C8-C9 -70°; C11-C12-C13-F14 -59°; N2 on C8 equatorial; C13 on C12 equatorial	0.40
3	C1-N2-C3-C4 -27°; C1-N2-C8-C9 -64°; C11-C12-C13-F14 -177°; N2 on C8 equatorial; C13 on C12 equatorial	1.01
4	C1-N2-C3-C4 -156°; C1-N2-C8-C9 158°; C11-C12-C13-F14 65°; N2 on C8 equatorial; C13 on C12 equatorial	1.49